**Computed electron affinities of radicals (gas phase, 298.15 K, ±3 kJ/mol)**

radical,anion,electron affinity (kJ/mol)
CN(C)C1COC(=O)C1c1ccc([NH])cc1,CN(C)C1COC(=O)C1c1ccc([NH-])cc1,181.9
CN(C)C1COC(=O)[C]1c1ccc(N)cc1,CN(C)C1COC(=O)[C-]1c1ccc(N)cc1,187.7